## Calculated geometry of COC(=O)/C=C/C1CC1, C7H10O2 (gas phase, Å, at the energy minimum)

19
COC(=O)/C=C/C1CC1 C7H10O2
C -3.0263 -1.8105 -1.5943
O -1.7953 -1.5596 -0.9121
C -1.4747 -0.2554 -0.8104
O -2.1644 0.6303 -1.2543
C -0.1957 -0.0865 -0.0995
C 0.3012 1.1393 0.1003
C 1.5638 1.4561 0.7879
C 2.0182 0.6070 1.9553
C 2.7464 0.5208 0.6576
H -2.9789 -1.4311 -2.6117
H -3.1467 -2.8877 -1.5916
H -3.8514 -1.3296 -1.0758
H 0.2998 -0.9872 0.2364
H -0.2807 1.9705 -0.2806
H 1.7990 2.5073 0.8497
H 2.4984 1.1130 2.7784
H 1.3672 -0.2096 2.2295
H 2.5942 -0.3550 0.0449
H 3.7258 0.9680 0.5903

Rotational constants (GHz): 4.992, 0.698, 0.646